Vibrations (calculated, gas phase, harmonic):

**C[Si](C)(C)C[C@@H](O)[C@H](O)Cc1ccccc1, C13H22O2Si**

Vibrational wavenumbers, cm⁻¹: 26, 29, 46, 61, 76, 95, 112, 134, 148, 162, 171, 178, 193, 223, 229, 239, 257, 312, 335, 341, 370, 413, 414, 468, 480, 529, 560, 605, 620, 629, 678, 691, 700, 710, 715, 724, 765, 777, 815, 829, 864, 866, 868, 878, 884, 933, 971, 991, 1008, 1018, 1025, 1050, 1062, 1102, 1107, 1127, 1148, 1174, 1199, 1211, 1217, 1235, 1267, 1283, 1285, 1292, 1301, 1311, 1334, 1361, 1369, 1384, 1422, 1431, 1457, 1460, 1463, 1465, 1469, 1474, 1480, 1483, 1488, 1533, 1632, 1654, 2978, 3005, 3015, 3024, 3026, 3029, 3047, 3072, 3104, 3105, 3105, 3106, 3109, 3117, 3134, 3168, 3174, 3188, 3196, 3209, 3798, 3815
Zero-point energy: 8.829 eV
Entropy at 298.15 K (vibrations below 60 cm^-1 counted as 60): 595.6 J/(mol K)
Rotational constants (GHz): 1.171, 0.177, 0.169

**C[Si](C)(C)C[C@@H](O)[C@H](O)c1cccs1, C10H18O2SSi**

Vibrational wavenumbers, cm⁻¹: 28, 30, 42, 78, 99, 107, 150, 164, 168, 174, 180, 186, 194, 224, 235, 264, 275, 328, 350, 388, 426, 470, 541, 546, 607, 619, 655, 677, 687, 701, 710, 713, 715, 728, 773, 778, 815, 846, 866, 869, 875, 884, 917, 973, 1032, 1061, 1069, 1099, 1116, 1150, 1206, 1217, 1243, 1267, 1284, 1285, 1292, 1313, 1332, 1357, 1398, 1416, 1422, 1456, 1457, 1462, 1464, 1469, 1473, 1480, 1481, 1579, 2982, 3016, 3022, 3024, 3025, 3028, 3072, 3104, 3105, 3106, 3108, 3114, 3131, 3207, 3226, 3254, 3802, 3842
Zero-point energy: 7.136 eV
Entropy at 298.15 K (vibrations below 60 cm^-1 counted as 60): 564.6 J/(mol K)
Rotational constants (GHz): 0.866, 0.304, 0.268